Heats of reaction, computed (isolated molecules, 298.15 K, ±0.019 to 0.04 eV):

| reaction | type | ΔH (eV) | ΔG (eV) |
| --- | --- | --- | --- |
| COCCc1cccc(C(F)(F)F)c1 + methane, C → CCOC + Cc1cccc(C(F)(F)F)c1 | exchange of groups with methane | 0.116 | -0.017 |
| COCCc1cccc(C(F)(F)F)c1 + nitric acid, O[N+](=O)[O-] → COCCc1cc([N+](=O)[O-])cc(C(F)(F)F)c1 + water, O | nitration of the aromatic ring with nitric acid | -1.273 | -1.205 |
| COCCc1cccc(C(F)(F)F)c1 + nitric acid, O[N+](=O)[O-] → COCCc1cccc(C(F)(F)F)c1[N+](=O)[O-] + water, O | nitration of the aromatic ring with nitric acid | -0.986 | -0.914 |
| COCCc1cccc(C(F)(F)F)c1 + chlorine, ClCl → FC(F)(F)c1cccc(CCOCCl)c1 + hydrogen chloride, Cl | chlorination of a saturated carbon | -1.400 | -1.356 |
| COCCc1cccc(C(F)(F)F)c1 + chlorine, ClCl → COCCc1cc(Cl)cc(C(F)(F)F)c1 + hydrogen chloride, Cl | chlorination of the aromatic ring | -1.251 | -1.225 |
| COCCc1cccc(C(F)(F)F)c1 + chlorine, ClCl → COC(Cl)Cc1cccc(C(F)(F)F)c1 + hydrogen chloride, Cl | chlorination of a saturated carbon | -1.501 | -1.465 |
| COCCc1cccc(C(F)(F)F)c1 + chlorine, ClCl → COCCc1cccc(C(F)(F)F)c1Cl + hydrogen chloride, Cl | chlorination of the aromatic ring | -1.150 | -1.109 |
| COCCc1cccc(C(F)(F)F)c1 + methane, C → COCCc1cccc(C)c1 + fluoroform, FC(F)F | exchange of groups with methane | 0.248 | 0.121 |
| CN(C)c1cocc1O + chlorine, ClCl → CN(C)c1coc(Cl)c1O + hydrogen chloride, Cl | chlorination of the aromatic ring | -1.171 | -1.152 |
| CN(C)c1cocc1O + chlorine, ClCl → CN(C)c1c(O)coc1Cl + hydrogen chloride, Cl | chlorination of the aromatic ring | -1.164 | -1.148 |
| CN(C)c1cocc1O + nitric acid, O[N+](=O)[O-] → CN(C)c1coc([N+](=O)[O-])c1O + water, O | nitration of the aromatic ring with nitric acid | -1.419 | -1.332 |
| CN(C)c1cocc1O + nitric acid, O[N+](=O)[O-] → CN(C)c1c(O)coc1[N+](=O)[O-] + water, O | nitration of the aromatic ring with nitric acid | -1.136 | -1.069 |
| CN(C)c1cocc1O + chlorine, ClCl → CN(CCl)c1cocc1O + hydrogen chloride, Cl | chlorination of a saturated carbon | -1.416 | -1.398 |
| C#CCCN(C)C=CCC + hydrogen, [H][H] → C=CCCN(C)C=CCC | hydrogenation of the C#C bond to C=C | -1.721 | -1.342 |
| C#CCCN(C)C=CCC + hydrogen bromide, Br → C#CCCN(C)CC(Br)CC | addition of hydrogen bromide to the C=C bond | -0.568 | -0.068 |
| C#CCCN(C)C=CCC + hydrogen chloride, Cl → C#CCCN(C)CC(Cl)CC | addition of hydrogen chloride to the C=C bond | -0.445 | 0.046 |
| C#CCCN(C)C=CCC + water, O → C#CCCN(C)CC(O)CC | addition of water to the C=C bond | -0.310 | 0.214 |
| C#CCCN(C)C=CCC + chlorine, ClCl → C#CCCN(C)C=CC(C)Cl + hydrogen chloride, Cl | chlorination of a saturated carbon | -1.390 | -1.350 |
| C#CCCN(C)C=CCC + chlorine, ClCl → C#CC(Cl)CN(C)C=CCC + hydrogen chloride, Cl | chlorination of a saturated carbon | -1.140 | -1.103 |
| C#CCCN(C)C=CCC + hydrogen bromide, Br → C#CCCN(C)C(Br)CCC | addition of hydrogen bromide to the C=C bond | -0.829 | -0.339 |
| C#CCCN(C)C=CCC + water, O → C#CCCN(C)C(O)CCC | addition of water to the C=C bond | -0.418 | 0.121 |
| CC(C)(C)CC=CCCl + hydrogen chloride, Cl → CC(C)(C)CC(Cl)CCCl | addition of hydrogen chloride to the C=C bond | -0.576 | -0.080 |
| CC(C)(C)CC=CCCl + hydrogen bromide, Br → CC(C)(C)CC(Br)CCCl | addition of hydrogen bromide to the C=C bond | -0.651 | -0.151 |
| CC(C)(C)CC=CCCl + chlorine, ClCl → CC(C)(C)C(Cl)C=CCCl + hydrogen chloride, Cl | chlorination of a saturated carbon | -1.300 | -1.269 |
| CC(C)(C)CC=CCCl + hydrogen bromide, Br → CC(C)(C)CCC(Br)CCl | addition of hydrogen bromide to the C=C bond | -0.730 | -0.245 |
| CC(C)(C)CC=CCCl + chlorine, ClCl → CC(C)(C)CC=CC(Cl)Cl + hydrogen chloride, Cl | chlorination of a saturated carbon | -1.168 | -1.140 |
| CC(C)(C)CC=CCCl + water, O → CC(C)(C)CCC(O)CCl | addition of water to the C=C bond | -0.474 | 0.026 |
| CC(C)(C)CC=CCCl + bromine, BrBr → CC(C)(C)CC(Br)C(Br)CCl | addition of bromine to the C=C bond | -1.167 | -0.629 |
| CC(C)(C)CC=CCCl + hydrogen chloride, Cl → CC(C)(C)CCC(Cl)CCl | addition of hydrogen chloride to the C=C bond | -0.638 | -0.158 |
| N=CCC(F)F + chlorine, ClCl → N=CC(Cl)C(F)F + hydrogen chloride, Cl | chlorination of a saturated carbon | -1.087 | -1.042 |
| N=CCC(F)F + chlorine, ClCl → N=CCC(F)(F)Cl + hydrogen chloride, Cl | chlorination of a saturated carbon | -1.284 | -1.244 |
| N=CCC(F)F + methane, C → C=N + CCC(F)F | exchange of groups with methane | 0.288 | 0.230 |
| N=CCC(F)F + methane, C → CCC=N + FCF | exchange of groups with methane | 0.368 | 0.317 |
| N=CCC(F)F + hydrogen, [H][H] → NCCC(F)F | hydrogenation of the C=N bond | -1.043 | -0.657 |
| CN(C)CC(=N)OCc1ccco1 + chlorine, ClCl → CN(C)CC(=N)OCc1ccc(Cl)o1 + hydrogen chloride, Cl | chlorination of the aromatic ring | -1.174 | -1.127 |
| CN(C)CC(=N)OCc1ccco1 + methane, C → COC(=N)CN(C)C + 2-methylfuran, Cc1ccco1 | exchange of groups with methane | 0.113 | 0.004 |
| CN(C)CC(=N)OCc1ccco1 + chlorine, ClCl → CN(C)CC(=N)OC(Cl)c1ccco1 + hydrogen chloride, Cl | chlorination of a saturated carbon | -1.235 | -1.201 |
| CN(C)CC(=N)OCc1ccco1 + chlorine, ClCl → CN(C)CC(=N)OCc1occc1Cl + hydrogen chloride, Cl | chlorination of the aromatic ring | -1.149 | -1.117 |
| CN(C)CC(=N)OCc1ccco1 + nitric acid, O[N+](=O)[O-] → CN(C)CC(=N)OCc1occc1[N+](=O)[O-] + water, O | nitration of the aromatic ring with nitric acid | -1.174 | -1.092 |
| CN(C)CC(=N)OCc1ccco1 + hydrogen, [H][H] → CN(C)CC(N)OCc1ccco1 | hydrogenation of the C=N bond | -0.511 | -0.131 |
| CN(C)CC(=N)OCc1ccco1 + nitric acid, O[N+](=O)[O-] → CN(C)CC(=N)OCc1cc([N+](=O)[O-])co1 + water, O | nitration of the aromatic ring with nitric acid | -1.186 | -1.111 |
| CN(C)CC(=N)OCc1ccco1 + methane, C → CC(=N)OCc1ccco1 + trimethylamine, CN(C)C | exchange of groups with methane | 0.170 | 0.089 |
| CC(=O)OC1CCN(OC(C)=O)CC1 + chlorine, ClCl → CC(=O)ON1CCC(OC(=O)CCl)CC1 + hydrogen chloride, Cl | chlorination of a saturated carbon | -0.978 | -0.935 |
| CC(=O)OC1CCN(OC(C)=O)CC1 + methane, C → ethane, CC + CC(=O)ON1CCC(OC=O)CC1 | exchange of groups with methane | 0.471 | 0.445 |
| CC(=O)OC1CCN(OC(C)=O)CC1 + chlorine, ClCl → CC(=O)OC1CCN(OC(C)=O)C(Cl)C1 + hydrogen chloride, Cl | chlorination of a saturated carbon | -1.412 | -1.387 |
| CC(=O)OC1CCN(OC(C)=O)CC1 + water, O → acetic acid, CC(=O)O + CC(=O)ON1CCC(O)CC1 | hydrolysis of the C(=O)-O bond | 0.181 | 0.108 |
| COC(=O)C1CC(C(C)C)OC1=O + water, O → CC(C)C1CC(C(=O)O)C(=O)O1 + methanol, CO | hydrolysis of the C(=O)-O bond | 0.178 | 0.145 |
| COC(=O)C1CC(C(C)C)OC1=O + chlorine, ClCl → COC(=O)C1CC(C(C)CCl)OC1=O + hydrogen chloride, Cl | chlorination of a saturated carbon | -1.235 | -1.196 |
| COC(=O)C1CC(C(C)C)OC1=O + methane, C → propane, CCC + COC(=O)C1CC(C)OC1=O | exchange of groups with methane | 0.201 | 0.112 |
| COC(=O)C1CC(C(C)C)OC1=O + chlorine, ClCl → COC(=O)C1(Cl)CC(C(C)C)OC1=O + hydrogen chloride, Cl | chlorination of a saturated carbon | -1.033 | -1.001 |
| Cc1n[nH]nc1C(C)(CF)CS(N)(=O)=O + chlorine, ClCl → CC(CF)(CS(N)(=O)=O)c1n[nH]nc1CCl + hydrogen chloride, Cl | chlorination of a saturated carbon | -1.134 | -1.096 |
| Cc1n[nH]nc1C(C)(CF)CS(N)(=O)=O + chlorine, ClCl → Cc1n[nH]nc1C(CF)(CCl)CS(N)(=O)=O + hydrogen chloride, Cl | chlorination of a saturated carbon | -1.191 | -1.154 |
| Cc1n[nH]nc1C(C)(CF)CS(N)(=O)=O + methane, C → CCS(N)(=O)=O + Cc1n[nH]nc1C(C)CF | exchange of groups with methane | 0.060 | -0.118 |
| COC(=O)BCCC(C)=O + methane, C → ethane, CC + COC(=O)BCCC=O | exchange of groups with methane | 0.429 | 0.407 |
| COC(=O)BCCC(C)=O + hydroxylamine, NO → COC(=O)BCCC(C)=NO + water, O | oxime formation | -0.440 | -0.342 |
| COC(=O)BCCC(C)=O + hydrogen cyanide, C#N → COC(=O)BCCC(C)(O)C#N | addition of hydrogen cyanide to the carbonyl group | -0.470 | 0.059 |
| COC(=O)BCCC(C)=O + water, O → CC(=O)CCBC(=O)O + methanol, CO | hydrolysis of the C(=O)-O bond | 0.198 | 0.151 |
| COC(=O)BCCC(C)=O + methanol, CO → COC(=O)BCCC(C)(O)OC | addition of methanol to the carbonyl group | -0.371 | 0.242 |
| CC(=O)Oc1ccc(C(F)(F)F)[nH]1 + methane, C → CC(=O)Oc1ccc(C)[nH]1 + fluoroform, FC(F)F | exchange of groups with methane | 0.196 | 0.107 |
| CC(=O)Oc1ccc(C(F)(F)F)[nH]1 + nitric acid, O[N+](=O)[O-] → CC(=O)Oc1[nH]c(C(F)(F)F)cc1[N+](=O)[O-] + water, O | nitration of the aromatic ring with nitric acid | -1.152 | -1.087 |
| CC(=O)Oc1ccc(C(F)(F)F)[nH]1 + nitric acid, O[N+](=O)[O-] → CC(=O)Oc1cc([N+](=O)[O-])c(C(F)(F)F)[nH]1 + water, O | nitration of the aromatic ring with nitric acid | -1.092 | -1.009 |
| CC(=O)Oc1ccc(C(F)(F)F)[nH]1 + chlorine, ClCl → CC(=O)Oc1cc(Cl)c(C(F)(F)F)[nH]1 + hydrogen chloride, Cl | chlorination of the aromatic ring | -1.084 | -1.056 |
| CC(=O)Oc1ccc(C(F)(F)F)[nH]1 + chlorine, ClCl → CC(=O)Oc1[nH]c(C(F)(F)F)cc1Cl + hydrogen chloride, Cl | chlorination of the aromatic ring | -1.100 | -1.081 |
| CC(=O)Oc1ccc(C(F)(F)F)[nH]1 + chlorine, ClCl → O=C(CCl)Oc1ccc(C(F)(F)F)[nH]1 + hydrogen chloride, Cl | chlorination of a saturated carbon | -0.946 | -0.909 |
| CC(=O)Oc1ccc(C(F)(F)F)[nH]1 + water, O → acetic acid, CC(=O)O + Oc1ccc(C(F)(F)F)[nH]1 | hydrolysis of the C(=O)-O bond | 0.002 | -0.072 |
| C#CCNS(=O)(=O)CC1CC1 + chlorine, ClCl → C#CCNS(=O)(=O)CC1CC1Cl + hydrogen chloride, Cl | chlorination of a saturated carbon | -1.233 | -1.198 |
| C#CCNS(=O)(=O)CC1CC1 + hydrogen, [H][H] → C#CCNS(=O)(=O)CC(C)C | opening of the three-membered ring with hydrogen | -1.619 | -1.274 |
| C#CCNS(=O)(=O)CC1CC1 + chlorine, ClCl → C#CC(Cl)NS(=O)(=O)CC1CC1 + hydrogen chloride, Cl | chlorination of a saturated carbon | -1.234 | -1.195 |
| C#CCNS(=O)(=O)CC1CC1 + hydrogen, [H][H] → C#CCNS(=O)(=O)CCCC | opening of the three-membered ring with hydrogen | -1.551 | -1.232 |
| C#CCNS(=O)(=O)CC1CC1 + hydrogen, [H][H] → C=CCNS(=O)(=O)CC1CC1 | hydrogenation of the C#C bond to C=C | -1.855 | -1.470 |
| C#CCNS(=O)(=O)CC1CC1 + methane, C → acetylene, C#C + CCNS(=O)(=O)CC1CC1 | exchange of groups with methane | 0.147 | 0.145 |
| C#CCNS(=O)(=O)CC1CC1 + methane, C → C#CCNS(C)(=O)=O + methylcyclopropane, CC1CC1 | exchange of groups with methane | 0.146 | 0.050 |